Electron affinities of radicals (computed, gas phase, 298.15 K, ±2 kJ/mol)

radical: anion | electron affinity (kJ/mol)
[NH]CCOC(=O)c1cccc(CO)c1: [NH-]CCOC(=O)c1cccc(CO)c1 | 109.9
NCCOC(=O)c1cccc(C[O])c1: NCCOC(=O)c1cccc(C[O-])c1 | 232.8
[NH]CCOC(=O)c1cccc(N)c1: [NH-]CCOC(=O)c1cccc(N)c1 | 104.7
[NH]c1cccc(C(=O)OCCN)c1: [NH-]c1cccc(C(=O)OCCN)c1 | 191.0
[NH]CCOC(=O)c1cccc(O)c1: [NH-]CCOC(=O)c1cccc(O)c1 | 108.9
NCCOC(=O)c1cccc([O])c1: NCCOC(=O)c1cccc([O-])c1 | 253.2